## Computed geometry (gas phase, Å, at the energy minimum)

### N#C[C@@]1(/N=C\c2ccccc2)CCC[C@H](CNc2cocn2)S1, C17H18N4OS

Rotational constants (GHz): 0.391, 0.146, 0.120

41
N#C[C@@]1(/N=C\c2ccccc2)CCC[C@H](CNc2cocn2)S1 C17H18N4OS
C 1.1548 2.5086 -2.3102
S -1.1650 1.2731 -0.1256
H -3.4515 0.5665 1.5180
C 4.7827 2.1318 -1.4676
C -2.6823 -0.9855 -0.6094
N 1.5456 -1.0266 -1.0960
C -1.3364 -0.0466 -2.5469
H 5.6689 1.7056 0.4405
H -3.0777 -1.9192 -0.2012
C -2.5716 -0.0365 1.7438
H 5.7282 2.1845 -1.9878
H -0.0627 -0.9892 3.2169
O -0.2450 -2.9717 3.8756
C -2.0380 -2.0483 2.9872
C -0.7394 -1.8156 3.3074
C 2.3409 1.9951 -0.1321
N -2.3667 -3.3501 3.3338
H -1.1134 -4.8088 4.2372
C 0.7659 -0.2039 -1.3322
C -1.8088 -0.3275 0.4465
H -1.1216 -2.0055 -1.6804
H -0.8136 -0.3098 -3.4684
C 2.3680 2.2503 -1.5034
H 1.2534 3.3544 -2.9899
C -1.9204 -1.2913 -1.8939
N -3.0043 -1.2174 2.4569
H 1.3951 1.9499 0.3893
H 3.6219 2.5710 -3.2170
H -0.9525 -0.9686 0.6720
H -3.5305 -0.3286 -0.8233
H -2.1181 0.6697 -2.7984
N 0.0210 1.9251 -2.3886
C 4.7480 1.8622 -0.1029
C 3.5987 2.3448 -2.1588
C -1.2782 -3.8218 3.8444
C 3.5291 1.8062 0.5625
H -2.5888 -1.7739 -2.6075
H -3.7559 -1.7355 2.0322
C -0.3386 0.7194 -1.6630
H -1.9428 0.5529 2.4154
H 3.5016 1.6105 1.6249

### CC(C)[C@@H]1C[C@@H]1/C=C\S(C)(=O)=O, C9H16O2S

Rotational constants (GHz): 1.734, 0.415, 0.381

28
CC(C)[C@@H]1C[C@@H]1/C=C\S(C)(=O)=O C9H16O2S
C 0.5092 0.2403 -2.2689
H -2.5387 2.3356 -1.4112
H 2.4415 0.4834 3.2572
H -1.7960 -0.6052 -1.1254
C 1.7022 -0.0239 2.6409
H 1.1672 0.8532 -2.8650
C -1.9673 0.5764 0.6501
C -1.6678 0.4422 -0.8383
H -0.0437 1.8991 -0.9451
C 1.3436 -1.9820 0.7204
C -2.6330 1.2794 -1.6702
S 2.5951 -1.2160 1.6871
H 1.1074 -2.9821 1.0541
C 0.7132 -1.4015 -0.3081
H 0.0237 -0.5660 -2.8026
C 0.9408 -0.0569 -0.8462
H 1.2180 0.6783 1.9664
H -0.0570 -1.9921 -0.7932
O 3.0929 -2.2166 2.5840
H 1.8422 0.4321 -0.5120
H 0.9752 -0.5403 3.2616
C -0.2463 0.8515 -1.1397
H -1.3021 -0.0514 1.2434
H -2.4264 1.1746 -2.7347
H -1.8340 1.6110 0.9723
H -2.9948 0.2881 0.8711
H -3.6654 0.9814 -1.4890
O 3.5004 -0.4924 0.8410

### C=C[C@@H]1C[C@@H](F)CCC1=O, C8H11FO

Rotational constants (GHz): 1.938, 1.097, 0.804

21
C=C[C@@H]1C[C@@H](F)CCC1=O C8H11FO
C -0.3303 -0.3834 0.5895
C 1.2580 0.8287 -1.6211
O 0.1081 -2.3086 -0.7813
H 2.3649 -0.3116 -0.1744
C 0.4797 1.6828 -0.6437
H 0.1702 2.6184 -1.1102
H -2.7066 -1.7551 2.7270
H 2.1439 -1.1616 -1.7146
H -1.2028 1.5918 0.6790
H 2.1369 1.3744 -1.9612
H 0.6250 0.6495 -2.4931
F 1.3332 2.0319 0.4098
H -1.1469 -0.8660 3.1619
C -1.5329 -1.1047 1.1043
C 1.6663 -0.5060 -0.9907
H -2.2052 -1.5089 0.3570
C 0.4527 -1.2041 -0.4247
C -0.7163 0.9593 -0.0624
H 0.3509 -0.1607 1.4161
C -1.8117 -1.2479 2.3978
H -1.4371 0.7818 -0.8652

### C=C[C@@H]1C[C@H](F)CCC1=O, C8H11FO

Rotational constants (GHz): 1.968, 0.991, 0.715

21
C=C[C@@H]1C[C@H](F)CCC1=O C8H11FO
C 0.5092 -0.8970 0.5979
F -0.7577 -2.8682 0.9016
H -2.2935 0.6190 -0.4338
H -0.1663 1.1039 0.9915
H 3.2271 2.5222 1.0639
H 2.4636 0.9019 -0.5876
O 0.2112 1.3122 -2.0459
H -2.0557 0.2293 -2.1421
H 0.9675 -1.0171 1.5785
C -0.8713 -1.5172 0.5894
H 1.1334 -1.4254 -0.1271
C -0.2784 0.7494 -1.0939
C 2.2298 2.1101 1.1083
H 1.5851 2.4541 1.9067
C -1.5440 -1.3777 -0.7578
H -2.5319 -1.8347 -0.7290
C 1.8074 1.2207 0.2131
C -1.6435 0.1004 -1.1447
H -0.9493 -1.9180 -1.4969
C 0.4488 0.5992 0.2375
H -1.4914 -1.0671 1.3703

### CP(C)c1cccc([N+](=O)[O-])c1, C8H10NO2P

Rotational constants (GHz): 1.412, 0.512, 0.416

22
CP(C)c1cccc([N+](=O)[O-])c1 C8H10NO2P
C -0.0833 0.7117 -0.2179
C -0.2079 -0.5316 0.4057
H 3.5293 0.5033 -1.3287
C -1.9437 1.5307 1.1159
H 1.6630 -0.3402 -3.4074
C -2.0680 0.2966 1.7360
H 0.9458 -1.3181 -2.1153
N -1.3097 -2.0264 2.0118
H 2.5842 -0.5708 -0.2830
P 1.1847 1.0635 -1.4993
O -2.1829 -2.1639 2.8552
H -0.8694 2.6994 -0.3301
C -0.9607 1.7338 0.1493
O -0.5282 -2.9013 1.6685
H -2.6132 2.3348 1.3849
H 2.9093 1.1034 0.2098
H -0.0726 -0.2536 -3.1054
C 0.9007 -0.3577 -2.6289
H -2.8165 0.1038 2.4878
H 0.4408 -1.3607 0.1650
C -1.1905 -0.7119 1.3628
C 2.6887 0.4552 -0.6367

### N#Cc1ccc([C@@H](O)S)cc1, C8H7NOS

Rotational constants (GHz): 2.703, 0.465, 0.427

18
N#Cc1ccc([C@@H](O)S)cc1 C8H7NOS
H 1.1868 -2.0975 -1.3973
H -0.6134 -2.2752 -2.9490
O -0.7614 -1.9269 -2.0667
H -1.9539 -0.4430 -0.7013
C 0.4377 -1.3374 -1.6372
C -0.5219 1.9108 2.9736
N -0.7118 2.5807 3.8993
C -1.3578 0.6811 1.0282
C -1.1295 -0.1144 -0.0880
C 0.1660 -0.5023 -0.4156
C -0.2876 1.0858 1.8239
H 1.8383 1.0026 2.1281
H -2.3610 0.9862 1.2873
S 1.2445 -0.3639 -2.9546
C 1.2328 -0.0996 0.3885
C 1.0142 0.6895 1.5041
H 0.3378 0.6214 -2.9543
H 2.2402 -0.3978 0.1308